## Conformers, computed (gas phase, atoms numbered as in the SMILES, hydrogens last, ±0.1 kcal/mol)

### C/C(=C/c1ccc2nc(S)nnc2n1)CN

{"conformer": "1", "shape": "C2-C3-C4-C5 158°; N8-C9-S10-H23 -180°; C1-C2-C15-N16 -88°; C2-C15-N16-H26 167°", "energy_above_the_lowest_kcal_per_mol": 0.00}
{"conformer": "2", "shape": "C2-C3-C4-C5 -157°; N8-C9-S10-H23 0°; C1-C2-C15-N16 88°; C2-C15-N16-H26 78°", "energy_above_the_lowest_kcal_per_mol": 0.43}
{"conformer": "3", "shape": "C2-C3-C4-C5 165°; N8-C9-S10-H23 180°; C1-C2-C15-N16 20°; C2-C15-N16-H26 75°", "energy_above_the_lowest_kcal_per_mol": 2.26}

### C/C(=C\c1ccc2nc(S)nnc2n1)CN

{"conformer": "1", "shape": "C2-C3-C4-C5 169°; N8-C9-S10-H23 -179°; C1-C2-C15-N16 173°; C2-C15-N16-H26 171°", "energy_above_the_lowest_kcal_per_mol": 0.00}
{"conformer": "2", "shape": "C2-C3-C4-C5 176°; N8-C9-S10-H23 -179°; C1-C2-C15-N16 179°; C2-C15-N16-H26 -58°", "energy_above_the_lowest_kcal_per_mol": 0.25}
{"conformer": "3", "shape": "C2-C3-C4-C5 174°; N8-C9-S10-H23 0°; C1-C2-C15-N16 178°; C2-C15-N16-H26 61°", "energy_above_the_lowest_kcal_per_mol": 0.71}
{"conformer": "4", "shape": "C2-C3-C4-C5 167°; N8-C9-S10-H23 -180°; C1-C2-C15-N16 57°; C2-C15-N16-H26 -173°", "energy_above_the_lowest_kcal_per_mol": 0.92}
{"conformer": "5", "shape": "C2-C3-C4-C5 173°; N8-C9-S10-H23 0°; C1-C2-C15-N16 63°; C2-C15-N16-H26 -62°", "energy_above_the_lowest_kcal_per_mol": 0.96}